Isomers, calculated (gas phase, 298.15 K, from a machine-learned potential, ±0.4 kcal/mol)

C4H5BrN2

isomer	ΔH relative to the lowest isomer listed (kcal/mol)
Cc1nc(Br)c[nH]1	0.0
Cc1c[nH]c(Br)n1	1.5
Nc1ccc(Br)[nH]1	8.7

C10H8BrN

isomer	ΔH relative to the lowest isomer listed (kcal/mol)
Nc1ccc2cccc(Br)c2c1	0.0
Cc1ccc2ccc(Br)cc2n1	2.2
Cc1ccc2ccc(Br)nc2c1	2.4
Cc1cccc2nc(Br)ccc12	2.9
Brc1ccc(-c2ccccc2)[nH]1	14.1
C=Cc1c[nH]c2cc(Br)ccc12	18.5
C=Cc1ccc2c(Br)c[nH]c2c1	20.3